Reaction energies (computed, gas phase, 298.15 K, ±0.7 kcal/mol)

| reaction | reaction enthalpy (kcal/mol) |
| --- | --- |
| CC(=O)CCC(=S)OCc1ccc(F)cc1 + C#N ⇌ CC(O)(C#N)CCC(=S)OCc1ccc(F)cc1 | -10.0 |
| CC#CNC(C)=O + ClCl ⇌ CC(=O)NC#CCCl + Cl | -24.7 |
| [SiH3]C1COCO1 + ClCl ⇌ [SiH3]C1COC(Cl)O1 + Cl | -36.2 |
| O=Cc1cnccc1C(F)(F)F + NO ⇌ ON=Cc1cnccc1C(F)(F)F + O | -14.4 |
| CCNC(=O)OCC(C)=O + C#N ⇌ CCNC(=O)OCC(C)(O)C#N | -13.8 |
| CN(C)N1CCC(N)CC1=O + ClCl ⇌ CN(CCl)N1CCC(N)CC1=O + Cl | -29.8 |